Calculated positions (Å) and forces (eV/Å, ±0.009), distorted molecules. Atoms in the order of the SMILES, hydrogens last

C#CC/N=C/C=C/B(O)O

Energy above the relaxed shape: 1.387 eV

C1: at (-0.121, 4.648, 0.307); force (7.026, 10.746, -1.162)
C2: at (-0.770, 3.756, 0.427); force (-7.747, -11.658, 1.654)
C3: at (-1.514, 2.471, 0.636); force (-1.271, 0.841, -0.515)
N4: at (-0.994, 1.421, -0.204); force (-0.948, 3.009, -1.795)
C5: at (-0.557, 0.421, 0.334); force (1.668, -4.798, 2.317)
C6: at (-0.028, -0.763, -0.444); force (1.015, 0.227, -0.951)
C7: at (0.539, -1.850, 0.170); force (-0.425, 0.504, -4.808)
B8: at (1.148, -3.058, -0.743); force (-0.743, 1.130, 3.845)
O9: at (1.627, -4.174, -0.163); force (0.433, -0.831, 1.240)
O10: at (1.151, -2.953, -2.024); force (0.503, -0.262, -4.464)
H11: at (0.363, 5.592, 0.272); force (0.191, -0.173, -0.164)
H12: at (-1.517, 2.170, 1.704); force (0.039, 0.335, -0.369)
H13: at (-2.596, 2.584, 0.282); force (1.367, 0.166, 0.720)
H14: at (-0.534, 0.256, 1.481); force (-0.047, 0.347, -1.403)
H15: at (0.063, -0.660, -1.598); force (-0.460, -0.103, 2.172)
H16: at (0.477, -1.860, 1.178); force (-0.001, -0.283, 3.253)
H17: at (1.591, -4.126, 0.804); force (0.048, -0.137, -0.634)
H18: at (1.572, -3.670, -2.558); force (-0.649, 0.942, 1.062)

Bond to hydrogen, length, relaxed length, force on H away from its neighbour:
C1–H11 1.061 1.061 -0.061
C3–H12 1.110 1.096 -0.446
C3–H13 1.144 1.092 -1.499
C5–H14 1.159 1.097 -1.439
C6–H15 1.162 1.083 -2.202
C7–H16 1.010 1.087 3.250
O9–H17 0.969 0.956 -0.641
O10–H18 0.988 0.959 -1.534

FC(F)/C=C\CBr

Energy above the relaxed shape: 2.618 eV

F1: at (-2.456, -0.346, 0.574); force (0.189, 0.157, -0.427)
C2: at (-1.379, 0.488, 0.625); force (-0.465, -0.941, 4.590)
F3: at (-1.865, 1.736, 0.854); force (0.427, -0.283, -0.776)
C4: at (-0.503, 0.325, -0.435); force (-10.800, 7.412, -6.375)
C5: at (0.531, -0.086, -0.894); force (8.706, -4.258, -0.851)
C6: at (1.341, -0.835, 0.101); force (1.349, -0.687, -0.154)
Br7: at (2.937, 0.190, 0.569); force (0.036, -0.018, 0.010)
H8: at (-0.779, 0.205, 1.486); force (-0.580, 0.099, 1.047)
H9: at (-1.179, 0.979, -1.480); force (1.552, -1.646, 2.797)
H10: at (0.965, -0.006, -1.882); force (-0.429, 0.244, 0.030)
H11: at (0.828, -1.034, 1.033); force (-0.048, 0.025, 0.006)
H12: at (1.715, -1.766, -0.312); force (0.059, -0.104, 0.101)

Bond to hydrogen, length, relaxed length, force on H away from its neighbour:
C2–H8 1.087 1.087 0.483
C4–H9 1.406 1.082 -3.591
C5–H10 1.082 1.082 -0.181
C6–H11 1.082 1.082 0.023
C6–H12 1.085 1.085 0.071